Calculated conformers of CN(C)CCCCCS(C)(=O)=O (isolated molecules, atoms numbered as in the SMILES, hydrogens last, ±0.4 kJ/mol):

conformer: shape, relative energy (kJ/mol)
1: C1-N2-C4-C5 67°; N2-C4-C5-C6 49°; C4-C5-C6-C7 55°; C5-C6-C7-C8 177°; C6-C7-C8-S9 -177°, 0.0
2: C1-N2-C4-C5 -66°; N2-C4-C5-C6 -55°; C4-C5-C6-C7 -177°; C5-C6-C7-C8 -179°; C6-C7-C8-S9 174°, 1.9
3: C1-N2-C4-C5 66°; N2-C4-C5-C6 56°; C4-C5-C6-C7 173°; C5-C6-C7-C8 64°; C6-C7-C8-S9 171°, 4.1
4: C1-N2-C4-C5 -67°; N2-C4-C5-C6 -56°; C4-C5-C6-C7 -176°; C5-C6-C7-C8 -172°; C6-C7-C8-S9 -66°, 5.1
5: C1-N2-C4-C5 -67°; N2-C4-C5-C6 -175°; C4-C5-C6-C7 58°; C5-C6-C7-C8 56°; C6-C7-C8-S9 177°, 5.6